Computed geometry and vibrations (gas phase, Å, at the energy minimum)

CNCc1cc(OCCC#N)nnc1[N+](=O)[O-], C9H11N5O3

28
C9H11N5O3
H -0.6044 -2.2428 -2.1644
H 3.9959 1.3863 -0.3112
C -0.1049 0.0560 -0.5319
C -1.1835 -0.5268 0.0790
H -3.0660 -0.7174 -2.5945
C -0.9965 -0.7730 1.4530
N -2.1971 -0.8888 -2.1118
H -3.1962 -0.1366 -0.4452
C 2.6564 3.6406 0.4572
H 3.4574 0.3905 1.0665
H 3.9321 2.6903 1.8074
C 1.0158 0.3521 0.2610
C 3.2100 1.2300 0.4215
C 3.0077 2.4774 1.2703
H -2.8198 -1.8414 -0.3122
C -2.4379 -0.8816 -0.6832
N 0.0661 -0.4918 2.1571
H -1.5184 -2.1127 -3.6617
N 2.3782 4.5520 -0.1969
O -1.7897 -2.2831 3.0101
N -2.0779 -1.3890 2.2410
H 2.2269 2.3025 2.0073
C -1.6068 -2.1360 -2.5785
N 1.1025 0.0998 1.5552
O -3.2020 -0.9405 2.0432
H -2.1857 -3.0206 -2.2885
H -0.1173 0.2816 -1.5875
O 2.0550 0.9229 -0.3624

Harmonic vibrations (cm^-1): 28, 34, 45, 70, 79, 89, 127, 145, 170, 200, 215, 227, 263, 307, 337, 367, 375, 376, 448, 453, 495, 542, 579, 601, 652, 670, 734, 749, 791, 803, 841, 852, 871, 922, 957, 980, 1008, 1024, 1071, 1101, 1130, 1153, 1167, 1173, 1194, 1200, 1254, 1294, 1317, 1333, 1370, 1376, 1399, 1407, 1422, 1455, 1464, 1476, 1478, 1492, 1505, 1506, 1529, 1583, 1605, 1650, 2302, 2983, 2989, 3074, 3080, 3091, 3098, 3130, 3133, 3157, 3225, 3569
Zero-point energy: 133.5 kcal/mol
Entropy at 298.15 K (vibrations below 60 cm^-1 counted as 60): 542.0 J/(mol K)
Rotational constants (GHz): 0.688, 0.273, 0.224

CNCc1ccccc1NC, C9H14N2

25
C9H14N2
H 1.4759 -2.7363 -1.8451
C -0.4212 -1.7648 1.4521
C -1.2628 0.8672 1.6314
H -0.0929 -2.7920 1.3989
H -1.9444 0.3695 3.6114
H 2.1102 2.6263 -2.3934
C -1.4654 0.0113 2.7121
C -0.5025 1.3542 -0.7105
C -0.2189 -0.9083 0.3658
H -0.9844 2.3141 -0.4830
H 0.2647 -3.4217 -0.7697
C -0.6582 0.4307 0.4617
H -1.5931 1.8969 1.6915
H 0.5655 2.1054 -3.0619
H 0.8703 -0.5833 -1.2688
H 1.7610 -2.7621 -0.0952
C -1.0450 -1.3058 2.6087
N 0.9015 1.5233 -1.0898
H -1.1916 -1.9881 3.4347
C 1.0016 -2.6256 -0.8735
N 0.3603 -1.3327 -0.8190
H 0.6145 3.4669 -1.9363
C 1.0550 2.4892 -2.1674
H -1.0167 0.9310 -1.5791
H 1.4167 1.8349 -0.2757

Harmonic vibrations (cm^-1): 78, 110, 116, 134, 211, 225, 251, 267, 314, 324, 340, 461, 495, 537, 569, 625, 704, 741, 762, 811, 829, 863, 881, 946, 976, 984, 991, 1065, 1094, 1119, 1139, 1154, 1162, 1177, 1188, 1194, 1228, 1274, 1298, 1340, 1362, 1389, 1459, 1464, 1481, 1487, 1499, 1500, 1509, 1512, 1524, 1530, 1570, 1640, 1660, 2973, 2980, 2990, 3034, 3075, 3079, 3126, 3132, 3167, 3183, 3204, 3212, 3508, 3515
Zero-point energy: 138.3 kcal/mol
Entropy at 298.15 K (vibrations below 60 cm^-1 counted as 60): 424.2 J/(mol K)
Rotational constants (GHz): 1.519, 0.869, 0.576

CNCc1cccnc1Cl, C7H9ClN2

19
C7H9ClN2
H -1.8393 2.2269 -1.8270
C 1.6385 0.0451 1.8471
H -0.7900 1.8292 -0.4564
H -2.0497 -0.0850 -1.4264
C -0.0958 -0.6252 -1.4768
H 0.9205 -0.6286 3.7626
H -0.3406 -1.6374 -1.7950
Cl -1.9843 -2.0928 0.4446
H 2.5050 0.5522 2.2438
N -0.3297 -1.2539 2.2573
H -0.1109 2.0084 -2.0797
C 1.3713 0.0304 0.4831
C 0.2476 -0.6253 -0.0059
H 2.0342 0.5289 -0.2125
C 0.7594 -0.6099 2.6934
H 0.7888 -0.3092 -2.0335
C -0.9739 1.6437 -1.5212
C -0.5541 -1.2443 0.9601
N -1.1973 0.2466 -1.8575

Harmonic vibrations (cm^-1): 57, 85, 133, 167, 227, 270, 328, 374, 420, 445, 483, 532, 627, 689, 764, 782, 808, 858, 929, 967, 984, 998, 1078, 1092, 1139, 1151, 1157, 1184, 1220, 1272, 1292, 1328, 1372, 1445, 1459, 1480, 1484, 1497, 1502, 1528, 1611, 1628, 2984, 3045, 3069, 3106, 3125, 3178, 3188, 3215, 3539
Zero-point energy: 96.2 kcal/mol
Entropy at 298.15 K (vibrations below 60 cm^-1 counted as 60): 402.1 J/(mol K)
Rotational constants (GHz): 1.443, 1.083, 0.702

CNCc1conc1S(=O)(=O)NC, C6H11N3O3S

24
C6H11N3O3S
H 2.2904 1.0556 -2.5521
H -0.1268 -0.3922 -1.5942
H -0.2453 0.7956 3.3214
H -1.8071 -1.0414 1.8980
C 1.2700 1.0739 -2.1845
H 0.6171 1.4444 -2.9695
H 1.2150 1.7451 -1.3236
O 1.6006 1.0071 2.4411
C -1.0915 -1.1010 1.0687
H -3.1204 0.6423 0.7795
H -0.8243 -2.1445 0.9160
H -1.6319 1.4441 0.2622
S 1.7486 -1.0984 -0.7831
H -2.8281 0.9667 -0.9405
O 3.1212 -0.9039 -1.0842
C 1.3818 -0.2743 0.7395
N 0.8555 -0.2918 -1.8642
O 1.1692 -2.3930 -0.6446
C -2.3560 0.6756 -0.0054
C 0.1360 -0.3350 1.4372
C 0.3604 0.4914 2.4853
N 2.2477 0.5187 1.3127
H -2.3165 -1.2877 -0.5327
N -1.6657 -0.5973 -0.1830

Harmonic vibrations (cm^-1): 55, 76, 88, 96, 120, 160, 180, 190, 237, 253, 270, 317, 360, 387, 418, 475, 486, 542, 609, 621, 677, 730, 781, 845, 869, 907, 917, 929, 946, 996, 1102, 1118, 1137, 1156, 1162, 1166, 1171, 1174, 1221, 1274, 1309, 1390, 1417, 1422, 1456, 1461, 1467, 1489, 1492, 1498, 1507, 1511, 1525, 1534, 1648, 2988, 2991, 3024, 3086, 3114, 3122, 3132, 3169, 3265, 3355, 3536
Zero-point energy: 118.8 kcal/mol
Entropy at 298.15 K (vibrations below 60 cm^-1 counted as 60): 476.1 J/(mol K)
Rotational constants (GHz): 0.899, 0.702, 0.542

CNCc1ncsn1, C4H7N3S

15
C4H7N3S
C -0.5120 -0.2046 -1.2065
S 2.4631 1.8492 0.1651
C 0.4550 0.7173 -0.5115
C 0.9960 2.2442 0.9349
C -0.5752 -1.8387 0.5729
H -1.2480 -2.3514 1.2560
H 0.1860 -1.3153 1.1647
N -1.3495 -0.9673 -0.2996
H 0.9106 2.9817 1.7179
N -0.0116 1.5557 0.4694
H -0.0712 -2.5909 -0.0332
H 0.0579 -0.8864 -1.8354
H -1.1546 0.3930 -1.8537
N 1.7365 0.7315 -0.8046
H -1.8830 -0.3178 0.2637

Harmonic vibrations (cm^-1): 41, 93, 155, 248, 266, 364, 447, 511, 621, 687, 746, 806, 834, 854, 875, 940, 957, 1004, 1142, 1160, 1196, 1250, 1303, 1344, 1357, 1416, 1459, 1481, 1499, 1503, 1524, 1529, 2981, 3059, 3078, 3117, 3130, 3231, 3531
Zero-point energy: 74.0 kcal/mol
Entropy at 298.15 K (vibrations below 60 cm^-1 counted as 60): 368.3 J/(mol K)
Rotational constants (GHz): 4.217, 1.085, 1.037